# Bond strengths, computed (gas phase, 298.15 K, some bonds left out, from a machine-learned potential, ±0.5 kcal/mol)

## CP(C)C1CCNO1

bond	radicals formed	bond dissociation enthalpy (kcal/mol)
C-P	C[P]C + [CH]1CCNO1	68.9
C-P	[CH3] + C[P]C1CCNO1	75.3
N-H	CP(C)C1CC[N]O1 + [H]	78.8
C-H	CP(C)[C]1CCNO1 + [H]	89.9
C-H	CP(C)C1C[CH]NO1 + [H]	95.4
C-H	[CH2]P(C)C1CCNO1 + [H]	97.2
C-H	CP(C)C1[CH]CNO1 + [H]	97.8

## C=C(C)CBCC

bond	radicals formed	bond dissociation enthalpy (kcal/mol)
C-C	[CH2]BCC(=C)C + [CH3]	81.4
C-H	C=C(C)[CH]BCC + [H]	81.6
C-H	C=C(C)CB[CH]C + [H]	88.8
C-H	[CH2]C(=C)CBCC + [H]	89.0
C-B	[CH2]C(=C)C + [BH]CC	89.6
C-C	C=[C]C + [CH2]BCC	91.1
C-C	C=[C]CBCC + [CH3]	98.6
C-H	[CH2]CBCC(=C)C + [H]	100.3
B-H	C=C(C)C[B]CC + [H]	103.8
C-H	[CH]=C(C)CBCC + [H]	112.0

## C=COCC(C)(C)C

bond	radicals formed	bond dissociation enthalpy (kcal/mol)
C-O	C=C[O] + [CH2]C(C)(C)C	67.4
C-C	[CH2]OC=C + C[C](C)C	86.9
C-C	C=COC[C](C)C + [CH3]	88.5
C-H	C=CO[CH]C(C)(C)C + [H]	97.9
C-O	[CH]=C + CC(C)(C)C[O]	100.6
C-H	[CH2]C(C)(C)COC=C + [H]	102.5
C-H	C=[C]OCC(C)(C)C + [H]	109.6
C-H	[CH]=COCC(C)(C)C + [H]	113.0

## C=CC1CC(CC)CO1

bond	radicals formed	bond dissociation enthalpy (kcal/mol)
C-H	C=C[C]1CC(CC)CO1 + [H]	77.8
C-C	C=CC1C[CH]CO1 + [CH2]C	86.9
C-C	[CH2]C1COC(C=C)C1 + [CH3]	89.2
C-H	C=CC1CC(CC)[CH]O1 + [H]	93.6
C-C	[CH]=C + CCC1C[CH]OC1	95.7
C-H	C=CC1C[C](CC)CO1 + [H]	96.7
C-H	C=CC1CC([CH]C)CO1 + [H]	98.7
C-H	C=CC1[CH]C(CC)CO1 + [H]	99.3
C-H	[CH2]CC1COC(C=C)C1 + [H]	101.4
C-H	C=[C]C1CC(CC)CO1 + [H]	108.6
C-H	[CH]=CC1CC(CC)CO1 + [H]	111.5

## C1Nc2nn[nH]c21

bond	radicals formed	bond dissociation enthalpy (kcal/mol)
N-H	C1[N]c2nn[nH]c21 + [H]	88.0
N-H	C1NC2=C1[N]N=N2 + [H]	89.9
C-H	[CH]1Nc2nn[nH]c21 + [H]	95.2

## CCC1CC(CO)CO1

bond	radicals formed	bond dissociation enthalpy (kcal/mol)
C-C	CCC1C[CH]CO1 + [CH2]O	85.7
C-C	[CH2]C + OCC1C[CH]OC1	86.1
C-C	[CH3] + [CH2]C1CC(CO)CO1	91.2
C-H	CC[C]1CC(CO)CO1 + [H]	93.9
C-H	CCC1CC(CO)[CH]O1 + [H]	94.0
C-H	CCC1CC([CH]O)CO1 + [H]	94.0
C-O	[CH2]C1COC(CC)C1 + [OH]	95.3
C-H	CCC1C[C](CO)CO1 + [H]	98.6
C-H	CCC1[CH]C(CO)CO1 + [H]	99.1
C-H	C[CH]C1CC(CO)CO1 + [H]	99.9
C-H	[CH2]CC1CC(CO)CO1 + [H]	101.5
O-H	CCC1CC(C[O])CO1 + [H]	105.5

## CC(=O)C(=O)CO

bond	radicals formed	bond dissociation enthalpy (kcal/mol)
C-C	C[C]=O + O=[C]CO	75.1
C-H	CC(=O)C(=O)[CH]O + [H]	77.6
C-C	CC(=O)[C]=O + [CH2]O	81.4
C-C	[CH3] + O=[C]C(=O)CO	86.1
C-O	[CH2]C(=O)C(C)=O + [OH]	87.5
C-H	[CH2]C(=O)C(=O)CO + [H]	95.0
O-H	CC(=O)C(=O)C[O] + [H]	109.5

## CN(CC(F)(F)F)N=O

bond	radicals formed	bond dissociation enthalpy (kcal/mol)
N-N	C[N]CC(F)(F)F + [N]=O	44.3
C-N	C[N]N=O + [CH2]C(F)(F)F	68.4
C-N	[CH3] + O=N[N]CC(F)(F)F	69.5
C-C	[CH2]N(C)N=O + F[C](F)F	86.6
C-H	[CH2]N(CC(F)(F)F)N=O + [H]	91.3
C-H	CN([CH]C(F)(F)F)N=O + [H]	92.2
C-F	CN(C[C](F)F)N=O + [F]	127.5